# Computed isomers (isolated molecules, 298.15 K)

## C10H14O3 (±0.2 kcal/mol)

isomer: ΔH relative to the lowest isomer listed (kcal/mol)
CC(=O)C[C@H]1CC[C@@H](C(C)=O)C1=O: 0.0
CC(=O)C[C@H]1CC[C@H](C(C)=O)C1=O: 0.3

## C10H11NO (±0.5 kcal/mol)

COC=C=Cc1ccc(N)cc1: 0.0
NCC=C=COc1ccccc1: 8.4

## C6H7ClF3NO (±0.5 kcal/mol)

O=C1C[C@H](Cl)CCN1C(F)(F)F: 0.0
O=C1C[C@H](C(F)(F)F)CCN1Cl: 21.0
C=C[C@H](Cl)N/C=C\OC(F)(F)F: 39.8